Conformers, computed (gas phase, atoms numbered as in the SMILES, hydrogens last, ±0.4 kJ/mol):

C=C[C@H]1CC[C@@H](CCO)C[C@H](F)C1:

conformer	shape	energy above the lowest (kJ/mol)
1	C1-C2-C3-C4 -11°; C5-C6-C7-C8 -170°; C6-C7-C8-O9 54°; C7-C8-O9-H27 -73°	0.00
2	C1-C2-C3-C4 122°; C5-C6-C7-C8 -56°; C6-C7-C8-O9 -63°; C7-C8-O9-H27 61°	3.87
3	C1-C2-C3-C4 115°; C5-C6-C7-C8 -74°; C6-C7-C8-O9 -179°; C7-C8-O9-H27 -62°	5.06
4	C1-C2-C3-C4 120°; C5-C6-C7-C8 -178°; C6-C7-C8-O9 58°; C7-C8-O9-H27 178°	6.12
5	C1-C2-C3-C4 -8°; C5-C6-C7-C8 -179°; C6-C7-C8-O9 57°; C7-C8-O9-H27 177°	7.77

C=C[C@H]1CC[C@@H](CCO)C[C@@H](F)C1:

conformer	shape	energy above the lowest (kJ/mol)
1	C1-C2-C3-C4 -115°; C5-C6-C7-C8 -55°; C6-C7-C8-O9 -57°; C7-C8-O9-H27 -178°	0.00
2	C1-C2-C3-C4 -12°; C5-C6-C7-C8 -56°; C6-C7-C8-O9 -57°; C7-C8-O9-H27 -178°	1.51
3	C1-C2-C3-C4 -128°; C5-C6-C7-C8 -175°; C6-C7-C8-O9 55°; C7-C8-O9-H27 65°	2.13
4	C1-C2-C3-C4 120°; C5-C6-C7-C8 -55°; C6-C7-C8-O9 -61°; C7-C8-O9-H27 71°	2.36
5	C1-C2-C3-C4 -2°; C5-C6-C7-C8 -68°; C6-C7-C8-O9 -58°; C7-C8-O9-H27 -65°	3.07

N#C[C@H]1CN[C@H](C(F)F)C[C@@H]1C(F)F:

conformer	shape	energy above the lowest (kJ/mol)
1	N5-C6-C7-F8 -64°; C10-C11-C12-F13 57°; C2 on C3 equatorial; C7 on C6 equatorial; C12 on C11 equatorial	0.00
2	N5-C6-C7-F8 178°; C10-C11-C12-F13 174°; C2 on C3 equatorial; C7 on C6 equatorial; C12 on C11 equatorial	5.37
3	N5-C6-C7-F8 178°; C10-C11-C12-F13 176°; C2 on C3 equatorial; C7 on C6 equatorial; C12 on C11 equatorial	9.95
4	N5-C6-C7-F8 -69°; C10-C11-C12-F13 58°; C2 on C3 equatorial; C7 on C6 equatorial; C12 on C11 equatorial	16.35
5	N5-C6-C7-F8 176°; C10-C11-C12-F13 -57°	18.94

N#C[C@H]1CN[C@@H](C(F)F)C[C@@H]1C(F)F:

conformer	shape	energy above the lowest (kJ/mol)
1	N5-C6-C7-F8 65°; C10-C11-C12-F13 61°; C2 on C3 axial; C7 on C6 equatorial; C12 on C11 axial	0.00
2	N5-C6-C7-F8 -178°; C10-C11-C12-F13 58°; C2 on C3 axial; C7 on C6 equatorial; C12 on C11 axial	2.73
3	N5-C6-C7-F8 -54°; C10-C11-C12-F13 58°; C2 on C3 equatorial; C7 on C6 axial; C12 on C11 equatorial	8.71
4	N5-C6-C7-F8 177°; C10-C11-C12-F13 -62°; C2 on C3 axial; C7 on C6 equatorial; C12 on C11 axial	10.94
5	N5-C6-C7-F8 -56°; C10-C11-C12-F13 56°	14.37

OC[C@H](Cl)OC(F)(F)F:

conformer	shape	energy above the lowest (kJ/mol)
1	H10-O1-C2-C3 -68°; O1-C2-C3-Cl4 -175°; C2-C3-O5-C6 -148°; C3-O5-C6-F7 -177°	0.00
2	H10-O1-C2-C3 64°; O1-C2-C3-Cl4 -61°; C2-C3-O5-C6 -147°; C3-O5-C6-F7 -57°	1.54
3	H10-O1-C2-C3 -160°; O1-C2-C3-Cl4 -170°; C2-C3-O5-C6 -146°; C3-O5-C6-F7 -180°	9.11
4	H10-O1-C2-C3 -78°; O1-C2-C3-Cl4 -170°; C2-C3-O5-C6 45°; C3-O5-C6-F7 -76°	11.68
5	H10-O1-C2-C3 67°; O1-C2-C3-Cl4 -64°; C2-C3-O5-C6 43°; C3-O5-C6-F7 -74°	13.36

CS[C@H](C)N(C)[C@H]1CC[C@@H](CCC[C@H]2CCOCS2)[C@@H]1Br:

conformer	shape	energy above the lowest (kJ/mol)
1	C1-S2-C3-C4 31°; S2-C3-N5-C6 66°; C3-N5-C7-C8 39°; C9-C10-C11-C12 -64°; C10-C11-C12-C13 175°; C13 on C14 equatorial	0.00
2	C1-S2-C3-C4 66°; S2-C3-N5-C6 -70°; C3-N5-C7-C8 78°; C9-C10-C11-C12 180°; C10-C11-C12-C13 65°; C13 on C14 equatorial	3.36
3	C1-S2-C3-C4 37°; S2-C3-N5-C6 62°; C3-N5-C7-C8 92°; C9-C10-C11-C12 -69°; C10-C11-C12-C13 170°; C13 on C14 equatorial	7.52
4	C1-S2-C3-C4 -135°; S2-C3-N5-C6 -69°; C3-N5-C7-C8 109°; C9-C10-C11-C12 -176°; C10-C11-C12-C13 -177°; C13 on C14 equatorial	16.58
5	C1-S2-C3-C4 70°; S2-C3-N5-C6 -54°; C3-N5-C7-C8 -85°; C9-C10-C11-C12 -91°; C10-C11-C12-C13 58°; C13 on C14 equatorial	19.25